Reaction energies (computed, isolated molecules, 298.15 K, ±0.8 kcal/mol)

| reaction | ΔH (kcal/mol) |
| --- | --- |
| CS(=O)Cc1ccc(C#N)cc1 + chlorine (ClCl) → CS(=O)C(Cl)c1ccc(C#N)cc1 + hydrogen chloride (Cl) | -26.5 |
| CS(=O)Cc1ccc(C#N)cc1 + chlorine (ClCl) → CS(=O)Cc1ccc(C#N)cc1Cl + hydrogen chloride (Cl) | -28.8 |
| CS(=O)Cc1ccc(F)cc1 + methane (C) → dimethyl sulfoxide (CS(C)=O) + Cc1ccc(F)cc1 | 4.0 |
| CS(=O)Cc1ccc(F)cc1 + nitric acid (O[N+](=O)[O-]) → CS(=O)Cc1ccc(F)c([N+](=O)[O-])c1 + water (O) | -23.4 |